**Deprotonation enthalpies of CP(C)CC(=N)N (computed, gas phase, 298.15 K, ±0.4 kcal/mol)**

| ion formed | atom | deprotonation enthalpy (kcal/mol) |
| --- | --- | --- |
| CP(C)CC(=N)[NH-] | N | 363.1 |